Enthalpies of homolysis of NN1CCC(CO)CC1, calculated (gas phase, 298.15 K, ±0.5 kcal/mol):

bond	radicals formed	enthalpy of homolysis (kcal/mol)
N-N	amino radical, [NH2] + OCC1CC[N]CC1	64.3
N-H	[NH]N1CCC(CO)CC1 + hydrogen atom, [H]	81.1
C-C	NN1CC[CH]CC1 + [CH2]O	86.2
C-H	NN1[CH]CC(CO)CC1 + hydrogen atom, [H]	92.8
C-O	[CH2]C1CCN(N)CC1 + hydroxyl radical, [OH]	94.5
C-H	NN1CCC([CH]O)CC1 + hydrogen atom, [H]	95.2
C-H	NN1CC[C](CO)CC1 + hydrogen atom, [H]	97.8
C-H	NN1C[CH]C(CO)CC1 + hydrogen atom, [H]	100.5
O-H	NN1CCC(C[O])CC1 + hydrogen atom, [H]	104.5